Distorted molecules, calculated positions (Å) and forces (kJ/mol/Å, ±0.9). Atoms in the order of the SMILES, hydrogens last

# CC(C)CC(=O)/C=C/c1cccs1

Energy above the relaxed shape: 148.1 kJ/mol

{"atoms": ["C", "C", "C", "C", "C", "O", "C", "C", "C", "C", "C", "C", "S", "H", "H", "H", "H", "H", "H", "H", "H", "H", "H", "H", "H", "H", "H"],
 "positions": [[-2.705, -2.39, -0.537], [-1.289, -2.622, -1.102], [-1.344, -3.25, -2.396], [-0.486, -1.319, -1.178], [-0.167, -0.731, 0.155], [-0.294, -1.348, 1.233], [0.485, 0.563, 0.131], [0.841, 1.167, 1.335], [1.528, 2.497, 1.325], [1.882, 3.087, 2.61], [2.506, 4.373, 2.336], [2.514, 4.638, 0.96], [1.9, 3.473, 0.061], [-3.35, -3.293, -0.512], [-2.707, -1.848, 0.442], [-3.222, -1.697, -1.344], [-0.795, -3.311, -0.393], [-1.724, -2.631, -3.161], [-1.82, -4.225, -2.451], [-0.297, -3.566, -2.871], [-1.016, -0.6, -1.801], [0.507, -1.492, -1.692], [0.708, 1.07, -0.835], [0.71, 0.722, 2.243], [1.758, 2.659, 3.578], [2.883, 5.02, 3.026], [2.936, 5.565, 0.612]],
 "forces": [[-105.8, 176.7, -152.9], [23.1, 9.6, 258.8], [271.0, -265.4, -300.0], [20.3, -94.2, -26.2], [47.4, -108.2, 162.7], [-20.1, 72.2, -165.5], [64.9, 163.9, 158.5], [97.4, 201.0, -524.0], [-95.8, -207.8, 490.2], [78.4, 149.6, -344.2], [-177.2, -289.8, -205.7], [166.6, 268.3, 348.3], [-98.8, -147.5, -330.0], [67.9, 38.5, 18.0], [1.2, -62.3, -82.6], [65.2, -102.9, 159.8], [6.1, 41.8, -20.5], [-87.0, 78.0, -78.4], [-61.3, 9.5, 32.8], [-151.9, 90.9, 128.9], [-5.8, 20.2, -3.5], [-87.1, 9.6, 46.2], [-28.8, -44.3, 80.0], [-50.4, -114.7, 210.4], [-18.5, -35.8, 24.1], [86.4, 153.2, 170.0], [-7.2, -10.0, -55.0]]}

# CC(=O)[C@H](C=O)CB(O)O

Energy above the relaxed shape: 42.3 kJ/mol

{"atoms": ["C", "C", "O", "C", "C", "O", "C", "B", "O", "O", "H", "H", "H", "H", "H", "H", "H", "H", "H"],
 "positions": [[-0.263, 1.722, -1.748], [0.314, 0.581, -1.015], [0.873, -0.317, -1.554], [0.07, 0.538, 0.528], [1.133, 1.582, 1.13], [0.82, 2.763, 1.253], [0.341, -0.871, 1.079], [-0.633, -1.907, 0.387], [-0.372, -3.231, 0.357], [-1.834, -1.432, -0.108], [-0.043, 2.663, -1.248], [0.153, 1.78, -2.737], [-1.314, 1.634, -1.778], [-0.927, 0.938, 0.723], [2.088, 1.118, 1.413], [0.14, -0.841, 2.15], [1.321, -1.116, 0.951], [0.536, -3.475, 0.691], [-2.345, -2.182, -0.415]],
 "forces": [[104.1, 105.6, 2.9], [-120.2, 52.0, 174.4], [112.9, -146.9, -84.5], [191.1, 90.5, -8.9], [-278.6, 50.2, -59.6], [116.7, -166.6, 0.8], [-320.3, 135.1, -5.9], [-13.8, 75.3, 32.2], [142.7, -103.0, 33.9], [73.5, -52.3, 31.0], [-2.9, 4.4, 20.7], [1.1, -15.4, -44.6], [-119.4, -20.8, -8.2], [15.4, -11.1, 12.1], [22.2, 37.2, 7.6], [-3.3, -15.1, 14.4], [269.7, -70.0, -41.0], [-167.2, 52.7, -59.1], [-23.7, -1.8, -18.2]]}

# CC(C)(C)COC(=O)/C=C/C(F)(F)F

Energy above the relaxed shape: 41.5 kJ/mol

{"atoms": ["C", "C", "C", "C", "C", "O", "C", "O", "C", "C", "C", "F", "F", "F", "H", "H", "H", "H", "H", "H", "H", "H", "H", "H", "H", "H", "H"],
 "positions": [[2.191, 0.909, -2.578], [1.456, 0.006, -1.613], [2.452, -0.801, -0.739], [0.547, -0.934, -2.421], [0.601, 0.895, -0.699], [-0.163, 0.079, 0.154], [-0.965, 0.716, 1.019], [-1.058, 1.962, 1.023], [-1.699, -0.205, 1.883], [-2.55, 0.295, 2.798], [-3.297, -0.575, 3.711], [-3.041, -1.933, 3.551], [-3.037, -0.289, 5.01], [-4.572, -0.379, 3.624], [1.518, 1.522, -3.229], [2.882, 1.611, -1.996], [2.845, 0.305, -3.21], [1.893, -1.428, -0.071], [3.059, -1.438, -1.413], [3.056, -0.115, -0.172], [-0.121, -0.372, -3.05], [1.162, -1.529, -3.095], [0.0, -1.615, -1.78], [-0.088, 1.484, -1.292], [1.202, 1.587, -0.171], [-1.495, -1.262, 1.807], [-2.715, 1.364, 2.902]],
 "forces": [[96.6, 126.7, 36.7], [-53.5, -28.5, 46.7], [-50.2, 10.3, -152.4], [77.2, -9.6, 21.1], [-15.7, -33.3, -166.9], [-42.2, -65.8, 111.5], [41.1, 311.0, -103.5], [-0.1, -273.9, 33.7], [-53.0, 28.6, 91.3], [105.8, -18.9, -98.7], [70.7, -155.1, 170.4], [-26.4, 177.3, -1.1], [74.0, -17.6, -33.1], [-181.3, -13.2, -84.5], [46.2, -50.6, 56.7], [-88.9, -69.2, -78.9], [-9.5, 7.8, -9.8], [-13.8, -35.7, 37.5], [-8.9, 34.5, 53.0], [46.2, 11.5, 20.2], [-44.6, 25.0, -9.1], [7.8, -11.6, 1.4], [-18.6, -1.6, 6.1], [-14.7, 16.4, -23.2], [63.2, 55.2, 87.3], [-8.6, 0.8, -6.9], [1.1, -20.6, -5.6]]}